**Bonds broken and formed (calculated, gas phase, 298.15 K, bond dissociation enthalpies in kJ/mol, ±2 kJ/mol)**

NC1CC(C2CC2)CO1 + water, O -> NC1CC(O)CO1 + cyclopropane, C1CC1: ΔH 48.3 kJ/mol
  broken: C-C in NC1CC(C2CC2)CO1 404.6, O-H in water, O 496.4
  formed: C-O in NC1CC(O)CO1 398.0, C-H in cyclopropane, C1CC1 454.7